Bond dissociation enthalpy by substituent, calculated (isolated molecules, 298.15 K, ±0.02 eV)

substituent: molecule | product | bond dissociation enthalpy (eV)
bromo: CC(O)CBr | C[CH]CBr + [OH] | 4.048
chloro: CC(O)CCl | C[CH]CCl + [OH] | 4.136
trifluoromethyl: CC(O)CC(F)(F)F | C[CH]CC(F)(F)F + [OH] | 4.139
nitrooxy: CC(O)CO[N+](=O)[O-] | C[CH]CO[N+](=O)[O-] + [OH] | 4.153
methylthio: CSCC(C)O | C[CH]CSC + [OH] | 4.172
benzyl: CC(O)CCc1ccccc1 | C[CH]CCc1ccccc1 + [OH] | 4.174
cyclopropyl: CC(O)CC1CC1 | C[CH]CC1CC1 + [OH] | 4.179
nitrosooxy: CC(O)CON=O | C[CH]CON=O + [OH] | 4.182
phenyl: CC(O)Cc1ccccc1 | C[CH]Cc1ccccc1 + [OH] | 4.218
formyl: CC(O)CC=O | C[CH]CC=O + [OH] | 4.224
hydroxy: CC(O)CO | C[CH]CO + [OH] | 4.224
methylperoxy: COOCC(C)O | C[CH]COOC + [OH] | 4.228
ethynyl: C#CCC(C)O | C#CC[CH]C + [OH] | 4.232
dimethoxyphosphoryl: COP(=O)(CC(C)O)OC | C[CH]CP(=O)(OC)OC + [OH] | 4.233
azido: CC(O)CN=[N+]=[N-] | C[CH]CN=[N+]=[N-] + [OH] | 4.235
nitroamino: CC(O)CN[N+](=O)[O-] | C[CH]CN[N+](=O)[O-] + [OH] | 4.235
dimethylphosphoryl: CC(O)CP(C)(C)=O | C[CH]CP(C)(C)=O + [OH] | 4.239
acetamido: CC(=O)NCC(C)O | C[CH]CNC(C)=O + [OH] | 4.253
aminomethyl: CC(O)CCN | C[CH]CCN + [OH] | 4.272
phosphonooxy: CC(O)COP(=O)(O)O | C[CH]COP(=O)(O)O + [OH] | 4.367

methyl: CCC(=O)CC=[N+]=[N-] | CC[C]=O + [CH2]C=[N+]=[N-] | 2.801
H: CC(=O)CC=[N+]=[N-] | C[C]=O + [CH2]C=[N+]=[N-] | 2.801
dimethylamino: CN(C)CC(=O)CC=[N+]=[N-] | CN(C)C[C]=O + [CH2]C=[N+]=[N-] | 2.807
isopropyl: CC(C)CC(=O)CC=[N+]=[N-] | CC(C)C[C]=O + [CH2]C=[N+]=[N-] | 2.812
vinyl: C=CCC(=O)CC=[N+]=[N-] | C=CC[C]=O + [CH2]C=[N+]=[N-] | 2.820
acetyl: CC(=O)CC(=O)CC=[N+]=[N-] | CC(=O)C[C]=O + [CH2]C=[N+]=[N-] | 2.841
carboxy: [N-]=[N+]=CCC(=O)CC(=O)O | [CH2]C=[N+]=[N-] + O=[C]CC(=O)O | 2.873
methoxycarbonyl: COC(=O)CC(=O)CC=[N+]=[N-] | COC(=O)C[C]=O + [CH2]C=[N+]=[N-] | 2.922

4-(trifluoromethyl)phenyl: CC=C=Cc1ccc(C(F)(F)F)cc1 | C[C]=C=Cc1ccc(C(F)(F)F)cc1 + [H] | 3.523
4-pyridyl: CC=C=Cc1ccncc1 | C[C]=C=Cc1ccncc1 + [H] | 3.543
amino: CC=C=CN | C[C]=C=CN + [H] | 3.606
acetamido: CC=C=CNC(C)=O | C[C]=C=CNC(C)=O + [H] | 3.609
mercapto: CC=C=CS | C[C]=C=CS + [H] | 3.618
formyl: CC=C=CC=O | C[C]=C=CC=O + [H] | 3.674
acetyl: CC=C=CC(C)=O | C[C]=C=CC(C)=O + [H] | 3.677
phenoxy: CC=C=COc1ccccc1 | C[C]=C=COc1ccccc1 + [H] | 3.682
carbamoyl: CC=C=CC(N)=O | C[C]=C=CC(N)=O + [H] | 3.701
methoxy: CC=C=COC | C[C]=C=COC + [H] | 3.714
dihydroxyboryl: CC=C=CB(O)O | C[C]=C=CB(O)O + [H] | 3.747
methyl: CC=C=CC | C[C]=C=CC + [H] | 3.774
allyl: C=CCC=C=CC | C=CCC=C=[C]C + [H] | 3.781
propargyl: C#CCC=C=CC | C#CCC=C=[C]C + [H] | 3.786
aminomethyl: CC=C=CCN | C[C]=C=CCN + [H] | 3.791
H: C=C=CC | C=C=[C]C + [H] | 3.794
methylsulfonyl: CC=C=CS(C)(=O)=O | C[C]=C=CS(C)(=O)=O + [H] | 3.819
trifluoromethyl: CC=C=CC(F)(F)F | C[C]=C=CC(F)(F)F + [H] | 3.823